# Calculated bond dissociation enthalpy by substituent (gas phase, 298.15 K, from a machine-learned potential, ±0.02 eV)

substituent,molecule,product,bond dissociation enthalpy (eV)
carbamoyl,NC(=O)c1cccc([N+](=O)[O-])c1,NC(=O)c1[c]c([N+](=O)[O-])ccc1 + [H],4.921
dimethylamino,CN(C)c1cccc([N+](=O)[O-])c1,CN(C)c1[c]c([N+](=O)[O-])ccc1 + [H],4.947
carboxymethyl,O=C(O)Cc1cccc([N+](=O)[O-])c1,O=C(O)Cc1[c]c([N+](=O)[O-])ccc1 + [H],4.997
4-cyanophenyl,N#Cc1ccc(-c2cccc([N+](=O)[O-])c2)cc1,N#Cc1ccc(-c2[c]c([N+](=O)[O-])ccc2)cc1 + [H],5.004
H,O=[N+]([O-])c1ccccc1 (nitrobenzene),O=[N+]([O-])c1[c]cccc1 + [H],5.011
mercapto,O=[N+]([O-])c1cccc(S)c1,O=[N+]([O-])c1[c]c(S)ccc1 + [H],5.011
chloro,O=[N+]([O-])c1cccc(Cl)c1,O=[N+]([O-])c1[c]c(Cl)ccc1 + [H],5.091
fluoro,O=[N+]([O-])c1cccc(F)c1,O=[N+]([O-])c1[c]c(F)ccc1 + [H],5.131

substituent,molecule,product,bond dissociation enthalpy (eV)
tert-butyl,CC(=O)c1ccc2cc(C(C)(C)C)oc2c1,CC(=O)c1[c]c2oc(C(C)(C)C)cc2cc1 + [H],4.946
methyl,CC(=O)c1ccc2cc(C)oc2c1,CC(=O)c1[c]c2oc(C)cc2cc1 + [H],4.948
phenyl,CC(=O)c1ccc2cc(-c3ccccc3)oc2c1,CC(=O)c1[c]c2oc(-c3ccccc3)cc2cc1 + [H],4.949
dimethylamino,CC(=O)c1ccc2cc(N(C)C)oc2c1,CC(=O)c1[c]c2oc(N(C)C)cc2cc1 + [H],4.951
methylthio,CSc1cc2ccc(C(C)=O)cc2o1,CSc1cc2ccc(C(C)=O)[c]c2o1 + [H],4.956
acetamido,CC(=O)Nc1cc2ccc(C(C)=O)cc2o1,CC(=O)Nc1cc2ccc(C(C)=O)[c]c2o1 + [H],4.960
chloro,CC(=O)c1ccc2cc(Cl)oc2c1,CC(=O)c1[c]c2oc(Cl)cc2cc1 + [H],4.962
cyano,CC(=O)c1ccc2cc(C#N)oc2c1,CC(=O)c1[c]c2oc(C#N)cc2cc1 + [H],4.973